Conformers (computed, isolated molecules, atoms numbered as in the SMILES, hydrogens last, ±0.1 kcal/mol)

**C=C[C@H](COC)N/C=C/P(C)C**

conformer	shape	ΔE (kcal/mol)
1	C1-C2-C3-C4 -96°; C2-C3-C4-O5 -175°; C3-C4-O5-C6 179°; C2-C3-N7-C8 -74°; C3-N7-C8-C9 14°	0.00
2	C1-C2-C3-C4 -101°; C2-C3-C4-O5 -170°; C3-C4-O5-C6 -69°; C2-C3-N7-C8 -79°; C3-N7-C8-C9 14°	0.06
3	C1-C2-C3-C4 -114°; C2-C3-C4-O5 -178°; C3-C4-O5-C6 178°; C2-C3-N7-C8 -62°; C3-N7-C8-C9 -152°	0.62
4	C1-C2-C3-C4 0°; C2-C3-C4-O5 -67°; C3-C4-O5-C6 -173°; C2-C3-N7-C8 -160°; C3-N7-C8-C9 -148°	2.26

**C=C[C@H](COC)N/C=C\P(C)C**

conformer	shape	ΔE (kcal/mol)
1	C1-C2-C3-C4 -113°; C2-C3-C4-O5 -178°; C3-C4-O5-C6 176°; C2-C3-N7-C8 -61°; C3-N7-C8-C9 -151°	0.00
2	C1-C2-C3-C4 -119°; C2-C3-C4-O5 -63°; C3-C4-O5-C6 -177°; C2-C3-N7-C8 -65°; C3-N7-C8-C9 153°	0.46
3	C1-C2-C3-C4 124°; C2-C3-C4-O5 56°; C3-C4-O5-C6 -180°; C2-C3-N7-C8 -80°; C3-N7-C8-C9 152°	0.61
4	C1-C2-C3-C4 133°; C2-C3-C4-O5 62°; C3-C4-O5-C6 -179°; C2-C3-N7-C8 -161°; C3-N7-C8-C9 -152°	0.90
5	C1-C2-C3-C4 -3°; C2-C3-C4-O5 177°; C3-C4-O5-C6 172°; C2-C3-N7-C8 63°; C3-N7-C8-C9 143°	1.32

**C=C[C@H](COC)N/C=C/c1ccc(F)cc1**

conformer	shape	ΔE (kcal/mol)
1	C1-C2-C3-C4 -99°; C2-C3-C4-O5 -171°; C3-C4-O5-C6 -70°; C2-C3-N7-C8 -78°; C3-N7-C8-C9 13°; hydrogen bond N7-H···O5 2.24 Å	0.00
2	C1-C2-C3-C4 -115°; C2-C3-C4-O5 -178°; C3-C4-O5-C6 178°; C2-C3-N7-C8 -65°; C3-N7-C8-C9 -146°	0.17
3	C1-C2-C3-C4 -112°; C2-C3-C4-O5 -65°; C3-C4-O5-C6 -179°; C2-C3-N7-C8 -68°; C3-N7-C8-C9 -11°	0.17
4	C1-C2-C3-C4 122°; C2-C3-C4-O5 -70°; C3-C4-O5-C6 -179°; C2-C3-N7-C8 -74°; C3-N7-C8-C9 -5°	0.54
5	C1-C2-C3-C4 123°; C2-C3-C4-O5 56°; C3-C4-O5-C6 179°; C2-C3-N7-C8 -76°; C3-N7-C8-C9 -6°	1.75

**C=C[C@H](COC)N/C=C\c1ccc(F)cc1**

conformer	shape	ΔE (kcal/mol)
1	C1-C2-C3-C4 -113°; C2-C3-C4-O5 -177°; C3-C4-O5-C6 178°; C2-C3-N7-C8 -65°; C3-N7-C8-C9 -154°	0.00
2	C1-C2-C3-C4 -120°; C2-C3-C4-O5 -65°; C3-C4-O5-C6 -178°; C2-C3-N7-C8 -61°; C3-N7-C8-C9 154°	0.63
3	C1-C2-C3-C4 -1°; C2-C3-C4-O5 177°; C3-C4-O5-C6 177°; C2-C3-N7-C8 62°; C3-N7-C8-C9 145°	1.65
4	C1-C2-C3-C4 -117°; C2-C3-C4-O5 173°; C3-C4-O5-C6 179°; C2-C3-N7-C8 -161°; C3-N7-C8-C9 155°	2.65
5	C1-C2-C3-C4 134°; C2-C3-C4-O5 62°; C3-C4-O5-C6 179°; C2-C3-N7-C8 -163°; C3-N7-C8-C9 -151°	2.68